## Bond dissociation enthalpy by substituent (computed, isolated molecules, 298.15 K, from a machine-learned potential, ±2 kJ/mol)

substituent	molecule	product	bond dissociation enthalpy (kJ/mol)
bromo	CN(CBr)C(=O)Cc1ccc(C#N)cc1	CN(CBr)C(=O)[CH]c1ccc(C#N)cc1 + [H]	360.3
methylthio	CSCN(C)C(=O)Cc1ccc(C#N)cc1	CSCN(C)C(=O)[CH]c1ccc(C#N)cc1 + [H]	360.7
dimethylphosphino	CN(CP(C)C)C(=O)Cc1ccc(C#N)cc1	CN(CP(C)C)C(=O)[CH]c1ccc(C#N)cc1 + [H]	360.7
oxiranyl	CN(CC1CO1)C(=O)Cc1ccc(C#N)cc1	CN(CC1CO1)C(=O)[CH]c1ccc(C#N)cc1 + [H]	367.9
cyano	CN(CC#N)C(=O)Cc1ccc(C#N)cc1	CN(CC#N)C(=O)[CH]c1ccc(C#N)cc1 + [H]	368.2

substituent	molecule	product	bond dissociation enthalpy (kJ/mol)
methylthio	CSCC(O)(O)NC(C)=O	CSC[C](O)NC(C)=O + [OH]	405.6
trimethylsilyl	CC(=O)NC(O)(O)C[Si](C)(C)C	CC(=O)N[C](O)C[Si](C)(C)C + [OH]	406.0
4-aminophenyl	CC(=O)NC(O)(O)Cc1ccc(N)cc1	CC(=O)N[C](O)Cc1ccc(N)cc1 + [OH]	407.9
H	CC(=O)NC(C)(O)O	C[C](O)NC(C)=O + [OH]	410.0
propargyl	C#CCCC(O)(O)NC(C)=O	C#CCC[C](O)NC(C)=O + [OH]	411.4